Conformers of CO[C@@H]1C[C@H]2CCN[C@@]2(C(=O)N[C@@H]2NCO[C@H]3CCCN[C@@H]23)N1 (calculated, isolated molecules, atoms numbered as in the SMILES, hydrogens last, machine-learned potential, ±0.1 kcal/mol):

conformer: shape | ΔE (kcal/mol)
1: C1-O2-C3-C4 -168°; N8-C9-C10-O11 1°; C9-C10-N12-C13 172°; C10-N12-C13-N14 -151°; N12 on C13 axial; C18 on C17 equatorial; N21 on C22 axial; O16 on C17 axial; C13 on C22 equatorial; hydrogen bond N12-H···O2 1.99 Å | 0.00
2: C1-O2-C3-C4 -175°; N8-C9-C10-O11 -18°; C9-C10-N12-C13 -178°; C10-N12-C13-N14 -158°; hydrogen bond N8-H···O11 2.18 Å; hydrogen bond N12-H···O2 1.99 Å | 0.21
3: C1-O2-C3-C4 -177°; N8-C9-C10-O11 99°; C9-C10-N12-C13 -170°; C10-N12-C13-N14 -171°; N12 on C13 axial; C18 on C17 equatorial; N21 on C22 axial; O16 on C17 axial; C13 on C22 equatorial | 1.06
4: C1-O2-C3-C4 -79°; N8-C9-C10-O11 -125°; C9-C10-N12-C13 -178°; C10-N12-C13-N14 -158°; N12 on C13 axial; C18 on C17 equatorial; N21 on C22 axial; O16 on C17 axial; C13 on C22 equatorial | 2.92
5: C1-O2-C3-C4 -170°; N8-C9-C10-O11 161°; C9-C10-N12-C13 -176°; C10-N12-C13-N14 -150°; hydrogen bond N23-H···O11 2.15 Å | 5.16